# Reaction thermochemistry, computed (gas phase, 298.15 K, ±1.7 to 3 kJ/mol)

| reaction | type | heat of reaction (kJ/mol) |
| --- | --- | --- |
| CC#[N+][O-] + ClCl (chlorine) -> [O-][N+]#CCCl + Cl (hydrogen chloride) | chlorination of a saturated carbon | -91 |
| CC#[N+][O-] + C (methane) -> C#[N+][O-] + CC (ethane) | exchange of groups with methane | 31 |
| CC(=O)C#[N+][O-] + NO (hydroxylamine) -> CC(C#[N+][O-])=NO + O (water) | oxime formation | -55 |
| CC(=O)C#[N+][O-] + ClCl (chlorine) -> O=C(C#[N+][O-])CCl + Cl (hydrogen chloride) | chlorination of a saturated carbon | -94 |
| CC(=O)C#[N+][O-] + CO (methanol) -> COC(C)(O)C#[N+][O-] | addition of methanol to the carbonyl group | -34 |
| CC(=O)C#[N+][O-] + C (methane) -> CC (ethane) + O=CC#[N+][O-] | exchange of groups with methane | 47 |
| COC#[N+][O-] + ClCl (chlorine) -> [O-][N+]#COCCl + Cl (hydrogen chloride) | chlorination of a saturated carbon | -107 |
| COC(=O)C#[N+][O-] + C (methane) -> CC#[N+][O-] + COC=O (methyl formate) | exchange of groups with methane | 0 |
| COC(=O)C#[N+][O-] + O (water) -> CO (methanol) + O=C(O)C#[N+][O-] | hydrolysis of the C(=O)-O bond | 25 |
| COC(=O)C#[N+][O-] + C (methane) -> C#[N+][O-] + COC(C)=O (methyl acetate) | exchange of groups with methane | -10 |
| COC(=O)C#[N+][O-] + ClCl (chlorine) -> O=C(C#[N+][O-])OCCl + Cl (hydrogen chloride) | chlorination of a saturated carbon | -105 |
| COCC#[N+][O-] + C (methane) -> CC#[N+][O-] + COC (dimethyl ether) | exchange of groups with methane | 7 |
| COCC#[N+][O-] + C (methane) -> C#[N+][O-] + CCOC | exchange of groups with methane | 14 |
| COCC#[N+][O-] + ClCl (chlorine) -> [O-][N+]#CCOCCl + Cl (hydrogen chloride) | chlorination of a saturated carbon | -130 |
| COCC#[N+][O-] + ClCl (chlorine) -> COC(Cl)C#[N+][O-] + Cl (hydrogen chloride) | chlorination of a saturated carbon | -119 |
| COc1ccc(C#[N+][O-])cc1 + C (methane) -> C#[N+][O-] + COc1ccc(C)cc1 | exchange of groups with methane | 37 |
| COc1ccc(C#[N+][O-])cc1 + O[N+](=O)[O-] (nitric acid) -> COc1ccc(C#[N+][O-])cc1[N+](=O)[O-] + O (water) | nitration of the aromatic ring with nitric acid | -94 |
| COc1ccc(C#[N+][O-])cc1 + ClCl (chlorine) -> [O-][N+]#Cc1ccc(OCCl)cc1 + Cl (hydrogen chloride) | chlorination of a saturated carbon | -123 |
| COc1ccc(C#[N+][O-])cc1 + O[N+](=O)[O-] (nitric acid) -> COc1ccc(C#[N+][O-])c([N+](=O)[O-])c1 + O (water) | nitration of the aromatic ring with nitric acid | -106 |
| CP(C)C#[N+][O-] + ClCl (chlorine) -> CP(C#[N+][O-])CCl + Cl (hydrogen chloride) | chlorination of a saturated carbon | -105 |
| C[Si](C)(C)C#[N+][O-] + ClCl (chlorine) -> C[Si](C)(C#[N+][O-])CCl + Cl (hydrogen chloride) | chlorination of a saturated carbon | -103 |